Bond strengths (calculated, isolated molecules, 298.15 K, from a machine-learned potential, ±2 kJ/mol)

**COc1cccc(C=CCF)c1**

| bond | radicals formed | bond dissociation enthalpy (kJ/mol) |
| --- | --- | --- |
| C-O | methyl radical, [CH3] + [O]c1cccc(C=CCF)c1 | 274.2 |
| C-O | methoxy radical, C[O] + FCC=Cc1c[c]ccc1 | 427.0 |
| C-C | COc1c[c]ccc1 + [CH]=CCF | 489.6 |
| C-C | [CH]=Cc1cccc(OC)c1 + [CH2]F | 427.3 |
| C-F | [CH2]C=Cc1cccc(OC)c1 + fluorine atom, [F] | 388.2 |
| C-H | [CH2]Oc1cccc(C=CCF)c1 + hydrogen atom, [H] | 408.7 |
| C-H | COc1[c]ccc(C=CCF)c1 + hydrogen atom, [H] | 473.4 |
| C-H | COc1c[c]cc(C=CCF)c1 + hydrogen atom, [H] | 471.3 |
| C-H | COc1cc[c]c(C=CCF)c1 + hydrogen atom, [H] | 474.4 |
| C-H | COc1cccc([C]=CCF)c1 + hydrogen atom, [H] | 436.2 |
| C-H | COc1cccc(C=[C]CF)c1 + hydrogen atom, [H] | 459.6 |
| C-H | COc1cccc(C=C[CH]F)c1 + hydrogen atom, [H] | 335.4 |
| C-H | COc1[c]c(C=CCF)ccc1 + hydrogen atom, [H] | 469.5 |

**COC(=O)CC=NCC(=O)O**

| bond | radicals formed | bond dissociation enthalpy (kJ/mol) |
| --- | --- | --- |
| C-O | methyl radical, [CH3] + [O]C(=O)CC=NCC(=O)O | 375.1 |
| C-O | methoxy radical, C[O] + O=[C]CC=NCC(=O)O | 423.8 |
| C-C | CO[C]=O + [CH2]C=NCC(=O)O | 340.1 |
| C-C | [CH2]C(=O)OC + [CH]=NCC(=O)O | 366.0 |
| C-N | COC(=O)CC=[N] + [CH2]C(=O)O | 295.0 |
| C-C | [CH2]N=CCC(=O)OC + O=[C]O | 333.2 |
| C-O | COC(=O)CC=NC[C]=O + hydroxyl radical, [OH] | 458.5 |
| C-H | [CH2]OC(=O)CC=NCC(=O)O + hydrogen atom, [H] | 418.9 |
| C-H | COC(=O)[CH]C=NCC(=O)O + hydrogen atom, [H] | 361.2 |
| C-H | COC(=O)C[C]=NCC(=O)O + hydrogen atom, [H] | 417.9 |
| C-H | COC(=O)CC=N[CH]C(=O)O + hydrogen atom, [H] | 351.7 |
| O-H | COC(=O)CC=NCC([O])=O + hydrogen atom, [H] | 463.1 |

**C=CC=C(C(N)=O)C(=O)CC(C)=O**

| bond | radicals formed | bond dissociation enthalpy (kJ/mol) |
| --- | --- | --- |
| C-C | vinyl radical, [CH]=C + [CH]=C(C(N)=O)C(=O)CC(C)=O | 490.9 |
| C-C | C=CC=[C]C(=O)CC(C)=O + N[C]=O | 418.0 |
| C-N | C=CC=C([C]=O)C(=O)CC(C)=O + amino radical, [NH2] | 413.1 |
| C-C | C=CC=[C]C(N)=O + CC(=O)C[C]=O | 404.7 |
| C-C | C=CC=C([C]=O)C(N)=O + [CH2]C(C)=O | 317.4 |
| C-C | [CH2]C(=O)C(=CC=C)C(N)=O + acetyl radical, C[C]=O | 324.2 |
| C-C | C=CC=C(C(N)=O)C(=O)C[C]=O + methyl radical, [CH3] | 365.6 |
| C-H | [CH]=CC=C(C(N)=O)C(=O)CC(C)=O + hydrogen atom, [H] | 471.1 |
| C-H | C=[C]C=C(C(N)=O)C(=O)CC(C)=O + hydrogen atom, [H] | 406.5 |
| C-H | C=C[C]=C(C(N)=O)C(=O)CC(C)=O + hydrogen atom, [H] | 424.9 |
| N-H | C=CC=C(C([NH])=O)C(=O)CC(C)=O + hydrogen atom, [H] | 474.4 |
| C-H | C=CC=C(C(N)=O)C(=O)[CH]C(C)=O + hydrogen atom, [H] | 393.7 |
| C-H | [CH2]C(=O)CC(=O)C(=CC=C)C(N)=O + hydrogen atom, [H] | 401.9 |

**CSc1ccnc(C(N)=O)c1**

| bond | radicals formed | bond dissociation enthalpy (kJ/mol) |
| --- | --- | --- |
| C-S | methyl radical, [CH3] + NC(=O)c1cc([S])ccn1 | 305.1 |
| C-S | C[S] + NC(=O)c1c[c]ccn1 | 367.2 |
| C-C | CSc1c[c]ncc1 + N[C]=O | 420.2 |
| C-N | CSc1ccnc([C]=O)c1 + amino radical, [NH2] | 441.0 |
| C-H | [CH2]Sc1ccnc(C(N)=O)c1 + hydrogen atom, [H] | 399.3 |
| C-H | CSc1[c]cnc(C(N)=O)c1 + hydrogen atom, [H] | 477.2 |
| C-H | CSc1c[c]nc(C(N)=O)c1 + hydrogen atom, [H] | 453.8 |
| N-H | CSc1ccnc(C([NH])=O)c1 + hydrogen atom, [H] | 486.8 |
| C-H | CSc1[c]c(C(N)=O)ncc1 + hydrogen atom, [H] | 481.0 |

**NCc1cccc2ccc(Cl)cc12**

| bond | radicals formed | bond dissociation enthalpy (kJ/mol) |
| --- | --- | --- |
| C-N | amino radical, [NH2] + [CH2]c1cccc2ccc(Cl)cc12 | 301.4 |
| C-C | [CH2]N + Clc1ccc2ccc[c]c2c1 | 399.9 |
| C-Cl | NCc1cccc2cc[c]cc12 + chlorine atom, [Cl] | 406.6 |
| N-H | [NH]Cc1cccc2ccc(Cl)cc12 + hydrogen atom, [H] | 418.6 |
| C-H | N[CH]c1cccc2ccc(Cl)cc12 + hydrogen atom, [H] | 331.8 |
| C-H | NCc1[c]ccc2ccc(Cl)cc12 + hydrogen atom, [H] | 471.2 |
| C-H | NCc1c[c]cc2ccc(Cl)cc12 + hydrogen atom, [H] | 472.4 |
| C-H | NCc1cc[c]c2ccc(Cl)cc12 + hydrogen atom, [H] | 473.8 |
| C-H | NCc1cccc2[c]cc(Cl)cc12 + hydrogen atom, [H] | 473.4 |
| C-H | NCc1cccc2c[c]c(Cl)cc12 + hydrogen atom, [H] | 478.9 |
| C-H | NCc1cccc2ccc(Cl)[c]c12 + hydrogen atom, [H] | 474.3 |

**C[Si](C)(C)C1CCCN1**

| bond | radicals formed | bond dissociation enthalpy (kJ/mol) |
| --- | --- | --- |
| C-Si | methyl radical, [CH3] + C[Si](C)C1CCCN1 | 387.7 |
| C-Si | C[Si](C)C + [CH]1CCCN1 | 330.4 |
| C-H | [CH2][Si](C)(C)C1CCCN1 + hydrogen atom, [H] | 422.0 |
| C-H | C[Si](C)(C)[C]1CCCN1 + hydrogen atom, [H] | 349.8 |
| C-H | C[Si](C)(C)C1[CH]CCN1 + hydrogen atom, [H] | 400.0 |
| C-H | C[Si](C)(C)C1C[CH]CN1 + hydrogen atom, [H] | 406.8 |
| C-H | C[Si](C)(C)C1CC[CH]N1 + hydrogen atom, [H] | 380.4 |
| N-H | C[Si](C)(C)C1CCC[N]1 + hydrogen atom, [H] | 369.1 |

**COCCC(C)OC(=O)CCCl**

| bond | radicals formed | bond dissociation enthalpy (kJ/mol) |
| --- | --- | --- |
| C-O | methyl radical, [CH3] + CC(CC[O])OC(=O)CCCl | 353.3 |
| C-O | methoxy radical, C[O] + [CH2]CC(C)OC(=O)CCCl | 363.0 |
| C-C | [CH2]OC + [CH2]C(C)OC(=O)CCCl | 370.8 |
| C-C | [CH2]COC + C[CH]OC(=O)CCCl | 380.0 |
| C-C | COCC[CH]OC(=O)CCCl + methyl radical, [CH3] | 381.2 |
| C-O | C[CH]CCOC + [O]C(=O)CCCl | 390.1 |
| C-O | COCCC(C)[O] + O=[C]CCCl | 424.3 |
| C-C | COCCC(C)O[C]=O + [CH2]CCl | 385.7 |
| C-C | [CH2]C(=O)OC(C)CCOC + [CH2]Cl | 355.9 |
| C-Cl | [CH2]CC(=O)OC(C)CCOC + chlorine atom, [Cl] | 357.8 |
| C-H | [CH2]OCCC(C)OC(=O)CCCl + hydrogen atom, [H] | 411.0 |
| C-H | CO[CH]CC(C)OC(=O)CCCl + hydrogen atom, [H] | 397.4 |
| C-H | COC[CH]C(C)OC(=O)CCCl + hydrogen atom, [H] | 422.9 |
| C-H | COCC[C](C)OC(=O)CCCl + hydrogen atom, [H] | 421.8 |
| C-H | [CH2]C(CCOC)OC(=O)CCCl + hydrogen atom, [H] | 430.0 |
| C-H | COCCC(C)OC(=O)[CH]CCl + hydrogen atom, [H] | 405.0 |
| C-H | COCCC(C)OC(=O)C[CH]Cl + hydrogen atom, [H] | 408.9 |

**CN(C)CC=NO**

| bond | radicals formed | bond dissociation enthalpy (kJ/mol) |
| --- | --- | --- |
| C-N | methyl radical, [CH3] + C[N]CC=NO | 329.1 |
| C-N | C[N]C + [CH2]C=NO | 271.4 |
| C-C | [CH2]N(C)C + [CH]=NO | 370.7 |
| N-O | CN(C)CC=[N] + hydroxyl radical, [OH] | 256.9 |
| C-H | [CH2]N(C)CC=NO + hydrogen atom, [H] | 388.2 |
| C-H | CN(C)[CH]C=NO + hydrogen atom, [H] | 327.5 |
| C-H | CN(C)C[C]=NO + hydrogen atom, [H] | 435.5 |
| O-H | CN(C)CC=N[O] + hydrogen atom, [H] | 352.1 |